# Heats of reaction, calculated (isolated molecules, 298.15 K, from a machine-learned potential, ±2 kJ/mol)

reaction,type,ΔH (kJ/mol),Gibbs energy of reaction (kJ/mol),log10 K
NCCS(=O)(=O)O + methane (C) → ethylamine (CCN) + CS(=O)(=O)O,exchange of groups with methane,37,23,-4.0
CN(C=O)CP(C)C + chlorine (ClCl) → CN(C=O)C(Cl)P(C)C + hydrogen chloride (Cl),chlorination of a saturated carbon,-125,-123,21.6